**Computed vibrations (gas phase, harmonic)**

c1cnc2cc(OCc3nnc[nH]3)ccc2n1, C11H9N5O

Frequencies (harmonic, cm-1): 32, 40, 45, 102, 170, 182, 189, 274, 307, 353, 420, 428, 459, 490, 537, 552, 560, 574, 623, 667, 671, 686, 729, 765, 789, 798, 843, 847, 877, 895, 943, 966, 971, 986, 989, 1018, 1027, 1045, 1052, 1078, 1104, 1136, 1179, 1220, 1238, 1248, 1284, 1285, 1332, 1370, 1387, 1398, 1405, 1450, 1471, 1492, 1510, 1533, 1538, 1590, 1603, 1619, 1665, 3071, 3127, 3168, 3184, 3200, 3215, 3215, 3279, 3666
Zero-point energy: 515.4 kJ/mol
Entropy at 298.15 K (vibrations below 60 cm^-1 counted as 60): 471.3 J/(mol K)
Rotational constants (GHz): 0.949, 0.294, 0.251

CN(C)C/C=C/C(C)(C)C, C9H19N

Frequencies (harmonic, cm-1): 34, 64, 84, 120, 195, 236, 253, 267, 277, 283, 296, 309, 342, 349, 387, 423, 426, 450, 499, 582, 773, 819, 884, 935, 946, 956, 961, 1003, 1006, 1039, 1051, 1063, 1070, 1120, 1130, 1176, 1212, 1235, 1246, 1288, 1307, 1313, 1326, 1349, 1396, 1397, 1403, 1427, 1441, 1468, 1486, 1489, 1491, 1492, 1494, 1504, 1506, 1509, 1510, 1518, 1526, 1721, 2918, 2929, 2937, 3023, 3025, 3031, 3047, 3075, 3082, 3099, 3102, 3106, 3106, 3108, 3110, 3111, 3123, 3133, 3166
Zero-point energy: 700.4 kJ/mol
Entropy at 298.15 K (vibrations below 60 cm^-1 counted as 60): 457.2 J/(mol K)
Rotational constants (GHz): 2.870, 0.534, 0.511

CN(C)C/C=C\C(C)(C)C, C9H19N

Frequencies (harmonic, cm-1): 38, 64, 95, 159, 199, 216, 248, 261, 276, 283, 294, 304, 371, 377, 388, 398, 424, 450, 540, 648, 730, 753, 883, 912, 949, 949, 960, 983, 1008, 1044, 1055, 1066, 1070, 1091, 1123, 1177, 1212, 1242, 1249, 1259, 1306, 1310, 1323, 1374, 1399, 1401, 1424, 1441, 1446, 1468, 1483, 1489, 1491, 1492, 1495, 1504, 1506, 1510, 1513, 1517, 1524, 1703, 2930, 2935, 2973, 3025, 3029, 3032, 3041, 3074, 3080, 3100, 3102, 3104, 3108, 3123, 3124, 3125, 3127, 3130, 3154
Zero-point energy: 700.9 kJ/mol
Entropy at 298.15 K (vibrations below 60 cm^-1 counted as 60): 453.0 J/(mol K)
Rotational constants (GHz): 2.583, 0.629, 0.615

C[Si](C)(C)/C(=N/O)c1cccc2c1ccc1ncncc12, C16H17N3OSi

Frequencies (harmonic, cm-1): 20, 25, 45, 81, 86, 98, 134, 143, 146, 164, 173, 180, 195, 204, 209, 235, 243, 267, 286, 315, 388, 405, 410, 438, 461, 474, 497, 508, 530, 573, 590, 624, 642, 656, 682, 698, 708, 710, 727, 736, 772, 775, 784, 808, 837, 856, 861, 866, 870, 875, 904, 924, 937, 943, 990, 998, 1006, 1009, 1081, 1089, 1145, 1165, 1201, 1210, 1250, 1259, 1285, 1287, 1291, 1297, 1323, 1340, 1362, 1384, 1420, 1428, 1447, 1454, 1457, 1459, 1466, 1469, 1477, 1488, 1525, 1543, 1616, 1622, 1634, 1648, 1665, 3027, 3027, 3034, 3109, 3111, 3113, 3117, 3117, 3127, 3175, 3184, 3191, 3192, 3198, 3213, 3213, 3828
Zero-point energy: 780.4 kJ/mol
Entropy at 298.15 K (vibrations below 60 cm^-1 counted as 60): 611.8 J/(mol K)
Rotational constants (GHz): 0.586, 0.172, 0.160